Proton affinities (calculated, gas phase, 298.15 K, machine-learned potential, ±0.02 eV)

Cc1cc2cccc(S(C)(=O)=O)c2[nH]1

ion formed	atom	proton affinity (eV)
Cc1cc2cccc(S(C)(=O)=[OH+])c2[nH]1	O	8.696

Cc1cccc2cc(CN)[nH]c12

ion formed	atom	proton affinity (eV)
Cc1cccc2cc(C[NH3+])[nH]c12	N	9.423

Cc1cccc2cc(N(C)C)[nH]c12

ion formed	atom	proton affinity (eV)
Cc1cccc2cc([NH+](C)C)[nH]c12	N	9.485